**Conformers (computed, gas phase, atoms numbered as in the SMILES, hydrogens last, ±0.1 kcal/mol)**

S/C=C\c1cccc(Oc2ccccc2)c1

conformer: shape | energy above the lowest (kcal/mol)
1: H17-S1-C2-C3 7°; C2-C3-C4-C5 -142°; C7-C8-O9-C10 145°; C8-O9-C10-C11 133° | 0.00
2: H17-S1-C2-C3 -172°; C2-C3-C4-C5 -25°; C7-C8-O9-C10 -151°; C8-O9-C10-C11 48° | 0.55
3: H17-S1-C2-C3 -8°; C2-C3-C4-C5 -44°; C7-C8-O9-C10 -148°; C8-O9-C10-C11 -138° | 0.76
4: H17-S1-C2-C3 -7°; C2-C3-C4-C5 -46°; C7-C8-O9-C10 142°; C8-O9-C10-C11 147° | 0.76

S/C=C\c1cccc(S)c1

1: H11-S1-C2-C3 170°; C2-C3-C4-C5 -152°; C7-C8-S9-H17 174° | 0.00
2: H11-S1-C2-C3 -171°; C2-C3-C4-C5 -26°; C7-C8-S9-H17 -6° | 0.19
3: H11-S1-C2-C3 169°; C2-C3-C4-C5 26°; C7-C8-S9-H17 -178° | 0.21
4: H11-S1-C2-C3 -8°; C2-C3-C4-C5 136°; C7-C8-S9-H17 177° | 0.26
5: H11-S1-C2-C3 -7°; C2-C3-C4-C5 -47°; C7-C8-S9-H17 -6° | 0.43

Sc1cccc(/C=C/[C@H]2CO2)c1

1: H13-S1-C2-C3 -3°; C5-C6-C7-C8 -7°; C7-C8-C9-C10 152° | 0.00
2: H13-S1-C2-C3 -3°; C5-C6-C7-C8 165°; C7-C8-C9-C10 -70° | 0.53
3: H13-S1-C2-C3 180°; C5-C6-C7-C8 6°; C7-C8-C9-C10 -68° | 0.57
4: H13-S1-C2-C3 1°; C5-C6-C7-C8 8°; C7-C8-C9-C10 -68° | 0.62
5: H13-S1-C2-C3 179°; C5-C6-C7-C8 -176°; C7-C8-C9-C10 -69° | 0.63

Sc1cccc(/C=C/CCl)c1

1: H12-S1-C2-C3 0°; C5-C6-C7-C8 12°; C7-C8-C9-Cl10 117° | 0.00
2: H12-S1-C2-C3 177°; C5-C6-C7-C8 163°; C7-C8-C9-Cl10 -117° | 0.02
3: H12-S1-C2-C3 3°; C5-C6-C7-C8 8°; C7-C8-C9-Cl10 -118° | 0.03
4: H12-S1-C2-C3 0°; C5-C6-C7-C8 -169°; C7-C8-C9-Cl10 -117° | 0.05
5: H12-S1-C2-C3 175°; C5-C6-C7-C8 -11°; C7-C8-C9-Cl10 117° | 0.07

Sc1cccc(/C=C\CCl)c1

1: H12-S1-C2-C3 180°; C5-C6-C7-C8 -141°; C7-C8-C9-Cl10 -104° | 0.00
2: H12-S1-C2-C3 -2°; C5-C6-C7-C8 40°; C7-C8-C9-Cl10 -105° | 0.42
3: H12-S1-C2-C3 -2°; C5-C6-C7-C8 140°; C7-C8-C9-Cl10 104° | 0.43
4: H12-S1-C2-C3 179°; C5-C6-C7-C8 40°; C7-C8-C9-Cl10 -104° | 0.44

[SiH3]/C=C/c1cccc(-c2ccc(Cl)cc2)c1

1: C2-C3-C4-C5 7°; C7-C8-C9-C10 142° | 0.00
2: C2-C3-C4-C5 166°; C7-C8-C9-C10 -39° | 0.01
3: C2-C3-C4-C5 -15°; C7-C8-C9-C10 -38° | 0.05